Calculated conformers of OCCc1cnon1 (isolated molecules, atoms numbered as in the SMILES, hydrogens last, machine-learned potential, ±0.1 kcal/mol)

conformer,shape,energy above the lowest (kcal/mol)
1,H9-O1-C2-C3 175°; O1-C2-C3-C4 -64°; C2-C3-C4-C5 66°,0.00
2,H9-O1-C2-C3 77°; O1-C2-C3-C4 65°; C2-C3-C4-C5 -49°,0.90
3,H9-O1-C2-C3 86°; O1-C2-C3-C4 -60°; C2-C3-C4-C5 79°,0.95
4,H9-O1-C2-C3 -175°; O1-C2-C3-C4 -177°; C2-C3-C4-C5 77°,1.61
5,H9-O1-C2-C3 68°; O1-C2-C3-C4 179°; C2-C3-C4-C5 74°,2.20